**Geometry of C(=N/[C@@H]1CC[C@@H]2CNC[C@@H]2SC1)/c1ccncc1, C14H19N3S (calculated, gas phase, Å, at the energy minimum)**

37
C(=N/[C@@H]1CC[C@@H]2CNC[C@@H]2SC1)/c1ccncc1 C14H19N3S
C 1.491 -3.863 -1.694
C -2.935 4.877 0.297
C 2.842 -3.034 -0.030
N 0.284 1.421 -0.638
N -3.310 4.538 1.533
H -2.911 3.318 3.137
H -1.003 2.152 2.090
H 2.246 -4.964 -0.163
H -1.460 0.054 -2.021
H -3.508 5.665 -0.174
C -1.873 4.286 -0.376
S 0.342 -1.437 -2.128
C -1.160 3.262 0.244
C 0.175 -0.342 1.040
H 3.436 -3.251 0.856
C 1.472 -2.427 0.289
H 3.410 -2.343 -0.660
H -0.336 -3.186 -0.682
C -0.014 2.647 -0.479
C 0.638 -2.787 -0.967
H 0.643 3.366 -0.967
H 2.186 -0.887 1.559
C -2.607 3.574 2.131
C -0.559 0.363 -0.104
C -0.967 -0.551 -1.260
C -1.538 2.911 1.538
H -1.611 4.615 -1.372
H -0.490 -1.107 1.454
N 2.581 -4.250 -0.798
H 0.905 -4.728 -1.995
H 1.046 -2.993 1.125
H -1.499 0.756 0.301
C 1.532 -0.961 0.687
H 1.926 -3.428 -2.596
H -1.694 -1.282 -0.901
H 2.001 -0.381 -0.108
H 0.319 0.399 1.829

Rotational constants (GHz): 1.212, 0.161, 0.153